## Deprotonation enthalpies, calculated (isolated molecules, 298.15 K, ±0.5 kcal/mol)

### CS(=O)(=O)CC=NCCN

{"ion_formed": "CS(=O)(=O)[CH-]C=NCCN", "atom": "C", "deprotonation_enthalpy_kcal_per_mol": 345.7}
{"ion_formed": "[CH2-]S(=O)(=O)CC=NCCN", "atom": "C", "deprotonation_enthalpy_kcal_per_mol": 361.9}
{"ion_formed": "CS(=O)(=O)CC=NCC[NH-]", "atom": "N", "deprotonation_enthalpy_kcal_per_mol": 375.0}

### CS(=O)(=O)CC=NCCO

{"ion_formed": "CS(=O)(=O)[CH-]C=NCCO", "atom": "C", "deprotonation_enthalpy_kcal_per_mol": 339.5}
{"ion_formed": "CS(=O)(=O)CC=NCC[O-]", "atom": "O", "deprotonation_enthalpy_kcal_per_mol": 356.0}
{"ion_formed": "[CH2-]S(=O)(=O)CC=NCCO", "atom": "C", "deprotonation_enthalpy_kcal_per_mol": 357.3}

### CS(=O)(=O)CC=NCCc1ccccc1

{"ion_formed": "CS(=O)(=O)[CH-]C=NCCc1ccccc1", "atom": "C", "deprotonation_enthalpy_kcal_per_mol": 345.0}
{"ion_formed": "[CH2-]S(=O)(=O)CC=NCCc1ccccc1", "atom": "C", "deprotonation_enthalpy_kcal_per_mol": 362.1}

### CS(=O)(=O)CC=NCCl

{"ion_formed": "[CH2-]S(=O)(=O)CC=NCCl", "atom": "C", "deprotonation_enthalpy_kcal_per_mol": 358.3}

### CS(=O)(=O)CC=NCF

{"ion_formed": "CS(=O)(=O)[CH-]C=NCF", "atom": "C", "deprotonation_enthalpy_kcal_per_mol": 338.9}
{"ion_formed": "[CH2-]S(=O)(=O)CC=NCF", "atom": "C", "deprotonation_enthalpy_kcal_per_mol": 361.4}

### CS(=O)(=O)CC=NCS(C)(=O)=O

{"ion_formed": "CS(=O)(=O)[CH-]C=NCS(C)(=O)=O", "atom": "C", "deprotonation_enthalpy_kcal_per_mol": 334.5}
{"ion_formed": "CS(=O)(=O)[CH-]N=CCS(C)(=O)=O", "atom": "C", "deprotonation_enthalpy_kcal_per_mol": 342.5}
{"ion_formed": "[CH2-]S(=O)(=O)CN=CCS(C)(=O)=O", "atom": "C", "deprotonation_enthalpy_kcal_per_mol": 354.4}
{"ion_formed": "[CH2-]S(=O)(=O)CC=NCS(C)(=O)=O", "atom": "C", "deprotonation_enthalpy_kcal_per_mol": 356.9}

### CS(=O)(=O)CC=NCc1ccccc1

{"ion_formed": "CS(=O)(=O)[CH-]C=NCc1ccccc1", "atom": "C", "deprotonation_enthalpy_kcal_per_mol": 341.8}
{"ion_formed": "[CH2-]S(=O)(=O)CC=NCc1ccccc1", "atom": "C", "deprotonation_enthalpy_kcal_per_mol": 362.0}

### CS(=O)(=O)CN=CCBr

{"ion_formed": "[CH2-]S(=O)(=O)CN=CCBr", "atom": "C", "deprotonation_enthalpy_kcal_per_mol": 360.5}